# Reaction thermochemistry (computed, gas phase, 298.15 K, machine-learned potential, ±0.6 kcal/mol)

reaction: ΔH (kcal/mol), Gibbs energy of reaction (kcal/mol)
- NCc1ncon1 + ClCl = NCc1noc(Cl)n1 + Cl: -25.3, -24.8
- NCc1ncon1 + ClCl = NC(Cl)c1ncon1 + Cl: -31.6, -30.8